# Computed electron affinities of radicals (isolated molecules, 298.15 K, machine-learned potential, ±0.5 kcal/mol)

radical: anion, electron affinity (kcal/mol)
- N#Cc1ccnc([S])n1: N#Cc1ccnc([S-])n1, 75.7
- CC(C[O])N=[N+]=[N-]: CC(C[O-])N=[N+]=[N-], 53.9
- [CH2]C(=O)CC=NC(C)=O: [CH2-]C(=O)CC=NC(C)=O, 54.3
- CC(=O)[CH]C=NC(C)=O: CC(=O)[CH-]C=NC(C)=O, 72.1
- [CH2]C(=O)N=CCC(C)=O: [CH2-]C(=O)N=CCC(C)=O, 53.2